**Bond dissociation enthalpy by substituent (calculated, gas phase, 298.15 K, ±0.5 kcal/mol)**

| substituent | molecule | product | bond dissociation enthalpy (kcal/mol) |
| --- | --- | --- | --- |
| ethyl | C#Cc1ccc(CC)cc1 | C#Cc1[c]cc(CC)cc1 + [H] | 113.8 |
| phenyl | C#Cc1ccc(-c2ccccc2)cc1 | C#Cc1[c]cc(-c2ccccc2)cc1 + [H] | 113.9 |
| mercapto | C#Cc1ccc(S)cc1 | C#Cc1[c]cc(S)cc1 + [H] | 113.9 |
| hydroxy | C#Cc1ccc(O)cc1 | C#Cc1[c]cc(O)cc1 + [H] | 114.0 |
| methylsulfinyl | C#Cc1ccc(S(C)=O)cc1 | C#Cc1[c]cc(S(C)=O)cc1 + [H] | 114.0 |
| ethynyl | C#Cc1ccc(C#C)cc1 | C#Cc1[c]cc(C#C)cc1 + [H] | 114.2 |
| methoxycarbonyl | C#Cc1ccc(C(=O)OC)cc1 | C#Cc1[c]cc(C(=O)OC)cc1 + [H] | 114.2 |
| trifluoromethyl | C#Cc1ccc(C(F)(F)F)cc1 | C#Cc1[c]cc(C(F)(F)F)cc1 + [H] | 114.6 |
| nitro | C#Cc1ccc([N+](=O)[O-])cc1 | C#Cc1[c]cc([N+](=O)[O-])cc1 + [H] | 114.8 |

| substituent | molecule | product | bond dissociation enthalpy (kcal/mol) |
| --- | --- | --- | --- |
| bromo | CC(CO)CBr | C[CH]CBr + [CH2]O | 82.8 |
| isopropyl | CC(C)CC(C)CO | C[CH]CC(C)C + [CH2]O | 84.4 |
| methyl | CCC(C)CO | C[CH]CC + [CH2]O | 84.6 |
| chloro | CC(CO)CCl | C[CH]CCl + [CH2]O | 84.7 |
| H | CC(C)CO | C[CH]C + [CH2]O | 85.0 |
| trifluoromethyl | CC(CO)CC(F)(F)F | C[CH]CC(F)(F)F + [CH2]O | 85.2 |
| benzyl | CC(CO)CCc1ccccc1 | C[CH]CCc1ccccc1 + [CH2]O | 85.2 |
| fluoro | CC(CO)CF | C[CH]CF + [CH2]O | 86.3 |
| formyl | CC(CO)CC=O | C[CH]CC=O + [CH2]O | 86.3 |
| nitro | CC(CO)C[N+](=O)[O-] | C[CH]C[N+](=O)[O-] + [CH2]O | 86.7 |
| carbamoyl | CC(CO)CC(N)=O | C[CH]CC(N)=O + [CH2]O | 87.6 |
| cyano | CC(CO)CC#N | C[CH]CC#N + [CH2]O | 87.8 |

| substituent | molecule | product | bond dissociation enthalpy (kcal/mol) |
| --- | --- | --- | --- |
| bromo | [N-]=[N+]=CCCCBr | [N-]=[N+]=CC[CH]CBr + [H] | 96.7 |
| methylthio | CSCCCC=[N+]=[N-] | CSC[CH]CC=[N+]=[N-] + [H] | 97.8 |
| methylsulfonyl | CS(=O)(=O)CCCC=[N+]=[N-] | CS(=O)(=O)C[CH]CC=[N+]=[N-] + [H] | 98.2 |
| H | CCCC=[N+]=[N-] | C[CH]CC=[N+]=[N-] + [H] | 99.1 |
| cyclopropyl | [N-]=[N+]=CCCCC1CC1 | [N-]=[N+]=CC[CH]CC1CC1 + [H] | 99.4 |
| nitro | [N-]=[N+]=CCCC[N+](=O)[O-] | [N-]=[N+]=CC[CH]C[N+](=O)[O-] + [H] | 99.7 |
| methoxycarbonyl | COC(=O)CCCC=[N+]=[N-] | COC(=O)C[CH]CC=[N+]=[N-] + [H] | 100.0 |
| fluoro | [N-]=[N+]=CCCCF | [N-]=[N+]=CC[CH]CF + [H] | 100.5 |